Table of single atoms of H, O and S, H16S4O2, calculated

Start (Å):
H -2.79 -1.85 0.04
H -1.44 -1.90 -0.08
H -0.12 -1.97 0.05
H 1.18 -1.78 -0.04
H 2.55 -1.82 -0.07
H 2.77 -0.92 0.02
H 2.73 0.64 0.02
H 2.71 1.87 0.07
H 1.43 1.75 0.04
H 0.07 1.78 -0.11
H -1.20 1.90 0.16
H -2.41 1.82 -0.02
H -2.91 0.73 0.01
H -2.77 -0.53 -0.02
S -2.74 -1.86 -1.34
S -2.74 -1.89 -2.70
O -2.70 2.00 -1.43
O -2.79 1.91 -2.75
H 2.80 -1.88 -1.36
H 2.83 -1.81 -2.80
S 2.78 1.79 -1.37
S 2.84 1.81 -2.73

Relaxed: 2 HS2, 7 H2 (hydrogen) and O2
Energy released: 4522 kJ/mol, ±2%

Relaxed positions (Å):
H (-3.47, -1.55, 1.15); H (-1.99, -1.78, -1.26); H (0.41, -2.23, -0.15); H (0.48, -1.52, -0.38); H (3.59, -1.80, 0.65); H (3.85, -1.14, 0.88); H (3.24, 0.45, -1.29); H (2.71, 1.91, 1.18); H (2.10, 1.78, 1.57); H (-0.09, 1.83, -0.46); H (-0.64, 1.72, 0.03); H (-3.27, 1.47, 0.42); H (-3.51, 1.67, 1.10); H (-3.12, -1.06, 1.58); S (-3.27, -1.86, -1.66); S (-3.09, -1.97, -3.61); O (-3.37, 1.89, -2.31); O (-3.42, 1.77, -3.51); H (3.18, -1.78, -2.25); H (3.24, -1.31, -2.83); S (3.17, 1.74, -1.68); S (3.36, 1.57, -3.62)

* * *

Table of single atoms of H, O and Si, Si8H6O7

Start (Å):
Si (-2.95, -2.01, -0.04); O (-1.57, -2.02, -0.01); Si (1.33, -2.03, 0.00); O (2.73, -2.04, 0.07); H (3.05, -0.87, 0.08); Si (2.98, 0.62, -0.02); O (2.96, 1.99, 0.14); H (1.57, 2.07, -0.06); Si (0.14, 1.97, -0.04); O (-1.37, 2.02, 0.08); H (-2.68, 2.06, -0.07); Si (-2.96, 0.84, 0.10); O (-3.05, -0.57, 0.02); H (-2.88, -2.06, -1.53); Si (-3.07, -1.87, -2.96); O (-2.93, 1.96, -1.43); H (-3.04, 2.04, -2.91); Si (2.97, -1.99, -1.47); O (2.97, -1.96, -2.97); H (2.96, 2.02, -1.43); Si (2.94, 1.99, -2.95)

Relaxed: Si8H6O7
Energy released: 957 kcal/mol, ±2%

Relaxed positions (Å):
Si -2.40 -2.04 -0.53
O -1.00 -2.29 0.32
Si 0.17 -3.04 1.19
O 1.51 -2.16 0.76
H 2.38 1.07 2.11
Si 2.47 1.24 0.64
O 3.77 2.21 0.41
H 3.98 2.43 -0.49
Si 0.45 1.19 -0.37
O -1.09 1.81 -0.32
H -3.59 1.93 -0.69
Si -2.42 1.08 -0.85
O -2.63 -0.39 -0.28
H -1.39 -1.47 -2.41
Si -1.12 -0.45 -3.54
O -2.21 0.90 -2.54
H -2.91 1.23 -3.11
Si 1.60 -0.81 -0.15
O 1.68 -1.20 -1.75
H 1.91 0.78 -3.36
Si 0.92 0.15 -2.45